**Calculated geometry (gas phase, Å, at the energy minimum)**

CCCC(=O)NCC(=O)O, C6H11NO3

21
CCCC(=O)NCC(=O)O
O 1.875 3.994 -0.114
C -0.090 -1.637 0.678
H -0.483 -2.932 -0.971
C -2.225 -1.707 -0.672
H -1.392 -3.325 0.482
H -1.888 -0.910 -1.335
C 1.272 2.968 0.504
H 2.341 1.478 -0.570
H -2.904 -2.342 -1.238
H -2.791 -1.253 0.143
O 1.016 -0.812 -1.290
H 0.818 1.932 -1.294
O 0.773 3.050 1.596
C 0.569 -0.577 -0.179
H 0.279 0.866 1.279
C 1.304 1.725 -0.339
H 1.815 4.751 0.482
N 0.652 0.660 0.368
C -1.041 -2.501 -0.141
H -0.614 -1.177 1.518
H 0.714 -2.250 1.090

Rotational constants (GHz): 3.137, 0.545, 0.517

CCCC(=O)NCC(=O)OC, C7H13NO3

24
CCCC(=O)NCC(=O)OC
H -0.333 -3.831 0.421
H 0.509 4.774 -1.219
H -2.822 -2.275 -0.458
C -0.692 -1.919 1.296
H -1.827 -3.732 1.342
H 1.478 4.863 0.261
C -1.962 -2.919 -0.649
O 1.730 3.134 -0.862
O -0.070 2.796 0.438
H -1.525 -1.246 1.513
C -1.192 -3.197 0.634
O 1.215 -1.816 -0.165
N 0.247 0.134 0.393
H -0.206 -2.152 2.245
H -0.471 0.634 0.889
H 2.274 5.017 -1.331
H 2.220 0.743 0.013
C 0.863 2.371 -0.197
H -1.324 -2.425 -1.382
C 0.340 -1.216 0.439
H 1.200 0.649 -1.403
H -2.328 -3.841 -1.095
C 1.473 4.543 -0.777
C 1.203 0.912 -0.344

Rotational constants (GHz): 3.066, 0.402, 0.388

CCCC(=O)NCC(N)=O, C6H12N2O2

22
CCCC(=O)NCC(N)=O
O 1.638 -0.171 0.334
H -0.865 1.679 0.722
H -0.594 -2.699 1.921
H -0.239 1.912 -1.355
O -1.833 -0.882 3.146
N -0.119 1.070 1.003
H -0.681 -1.434 -3.032
N -0.161 -1.794 1.908
C 0.773 0.658 0.074
C -0.093 0.577 2.367
H -0.604 1.286 3.009
H -0.685 -1.183 -1.290
C 0.590 0.194 -2.376
H 1.521 1.908 -1.443
H 1.485 -0.422 -2.289
H 0.667 -1.617 1.359
H 0.949 0.487 2.672
C -0.654 -0.673 -2.254
H -1.561 -0.073 -2.342
C 0.645 1.273 -1.299
C -0.795 -0.769 2.520
H 0.618 0.673 -3.355

Rotational constants (GHz): 2.290, 0.753, 0.691

CCCC(=O)NCC=O, C6H11NO2

20
CCCC(=O)NCC=O
H 1.503 0.851 0.395
H 0.871 -2.187 0.425
H -0.268 -0.733 -2.857
H -1.394 -2.442 -0.577
C 1.162 2.888 1.744
H 1.296 -1.028 -0.828
N 0.590 0.749 0.804
C -1.081 -1.097 -2.228
C -0.163 -0.362 0.607
O 2.228 2.842 1.179
H 0.887 3.751 2.372
H -1.820 -1.566 -2.876
H -0.111 -2.937 -1.672
C 0.461 -1.438 -0.256
O -1.267 -0.479 1.114
C -0.566 -2.075 -1.183
H -0.097 1.448 2.661
H -0.804 2.246 1.281
H -1.554 -0.237 -1.754
C 0.128 1.807 1.651

Rotational constants (GHz): 3.475, 0.736, 0.687

CCCC(=O)NCCO, C6H13NO2

22
CCCC(=O)NCCO
C 1.214 2.308 0.052
O -2.616 -0.618 1.385
H 1.244 2.466 -1.027
C 0.490 -0.645 0.198
H 1.473 3.249 0.534
C 2.167 1.198 0.470
H 2.577 -0.884 0.070
C -1.607 -1.712 -0.563
H -1.931 -2.107 -1.525
H 2.112 1.046 1.547
O 0.151 -0.675 1.376
H -1.477 -2.549 0.125
N -0.317 -1.073 -0.795
C 1.848 -0.125 -0.218
C -2.681 -0.785 -0.010
H 1.900 -0.013 -1.303
H 0.188 2.066 0.330
H -1.677 -0.569 1.621
H 0.025 -1.009 -1.736
H -3.657 -1.221 -0.227
H -2.621 0.176 -0.535
H 3.194 1.477 0.231

Rotational constants (GHz): 2.757, 0.906, 0.833

CCCC(=O)NCN(C)C, C7H16N2O

26
CCCC(=O)NCN(C)C
H 1.425 1.276 2.385
C -0.455 -0.465 -0.340
H 2.486 2.422 1.532
O -1.471 0.036 -0.791
N 0.493 2.511 0.915
H 1.347 3.005 2.748
C 1.487 2.282 1.945
C -1.033 -2.787 -1.105
H -0.858 -2.094 0.933
C -0.312 -2.687 -2.441
H -0.027 1.952 -1.006
H -1.578 2.523 0.653
C -0.851 2.350 1.442
H 0.683 -2.246 0.096
H -0.303 -1.658 -2.798
H -2.062 -2.447 -1.212
C 0.725 1.708 -0.260
H 0.721 -3.027 -2.354
H -0.801 -3.297 -3.200
H -1.063 -3.826 -0.773
C -0.360 -1.946 -0.028
H 1.714 1.951 -0.648
H 1.466 -0.221 0.286
H -1.009 3.076 2.238
N 0.663 0.264 -0.069
H -1.028 1.345 1.851

Rotational constants (GHz): 3.073, 0.602, 0.582